Heats of reaction (computed, gas phase, 298.15 K, ±3 kJ/mol):

reaction	type	ΔH (kJ/mol)	ΔG (kJ/mol)
CC(=O)OC1CC(=O)N1 + ClCl → CC(=O)OC1NC(=O)C1Cl + Cl	chlorination of a saturated carbon	-106.0	-104.2
CC(=O)OC1CC(=O)N1 + ClCl → O=C1CC(OC(=O)CCl)N1 + Cl	chlorination of a saturated carbon	-93.6	-89.7
CC(=O)OC1CC(=O)N1 + O → CC(=O)O + O=C1CC(O)N1	hydrolysis of the C(=O)-O bond	11.9	6.5
CC(=O)OC1CC(=O)N1 + C → CC + O=COC1CC(=O)N1	exchange of groups with methane	44.2	43.5